## Conformers, computed (isolated molecules, atoms numbered as in the SMILES, hydrogens last, machine-learned potential, ±0.4 kJ/mol)

### C/C=C\c1cc(N)ccc1C(C)=O

{"conformer": "1", "shape": "C2-C3-C4-C5 53°; C5-C6-N7-H20 158°; C9-C10-C11-C12 -4°", "relative_energy_kj_per_mol": 0.0}
{"conformer": "2", "shape": "C2-C3-C4-C5 51°; C5-C6-N7-H20 -24°; C9-C10-C11-C12 1°", "relative_energy_kj_per_mol": 0.2}
{"conformer": "3", "shape": "C2-C3-C4-C5 -48°; C5-C6-N7-H20 159°; C9-C10-C11-C12 -9°", "relative_energy_kj_per_mol": 0.2}
{"conformer": "4", "shape": "C2-C3-C4-C5 -54°; C5-C6-N7-H20 -24°; C9-C10-C11-C12 158°", "relative_energy_kj_per_mol": 3.4}
{"conformer": "5", "shape": "C2-C3-C4-C5 -125°; C5-C6-N7-H20 156°; C9-C10-C11-C12 -131°", "relative_energy_kj_per_mol": 5.2}

### C/C=C\c1cc(S(N)(=O)=O)[nH]c1C#CNC(=O)C1CCCC1

{"conformer": "1", "shape": "C2-C3-C4-C5 -23°; C5-C6-S7-N8 -81°; C6-S7-N8-H29 68°; C14-N15-C16-O17 177°; N15-C16-C18-C19 75°", "relative_energy_kj_per_mol": 0.0}
{"conformer": "2", "shape": "C2-C3-C4-C5 9°; C5-C6-S7-N8 85°; C6-S7-N8-H29 65°; C14-N15-C16-O17 -175°; N15-C16-C18-C19 166°", "relative_energy_kj_per_mol": 0.9}
{"conformer": "3", "shape": "C2-C3-C4-C5 10°; C5-C6-S7-N8 -83°; C6-S7-N8-H29 -64°; C14-N15-C16-O17 -177°; N15-C16-C18-C19 166°", "relative_energy_kj_per_mol": 2.1}
{"conformer": "4", "shape": "C2-C3-C4-C5 -19°; C5-C6-S7-N8 -88°; C6-S7-N8-H29 110°; C14-N15-C16-O17 179°; N15-C16-C18-C19 74°", "relative_energy_kj_per_mol": 3.3}
{"conformer": "5", "shape": "C2-C3-C4-C5 -134°; C5-C6-S7-N8 -89°; C6-S7-N8-H29 -126°; C14-N15-C16-O17 -176°; N15-C16-C18-C19 165°", "relative_energy_kj_per_mol": 4.7}